Geometry and vibrations of C1NC[C@@H]2CSCO[C@H]2N1, C6H12N2OS (computed, gas phase, Å, at the energy minimum)

22
C1NC[C@@H]2CSCO[C@H]2N1 C6H12N2OS
C 0.6846 2.2106 -0.3223
N 1.2881 1.8084 0.9267
C 1.3823 0.3546 0.9997
C 0.0488 -0.3507 0.7390
C 0.2073 -1.8629 0.6970
S -1.3808 -2.6795 0.4024
C -1.8036 -1.7136 -1.0680
O -1.8172 -0.3288 -0.8428
C -0.5235 0.1688 -0.5739
N -0.6343 1.6025 -0.5088
H 0.5678 3.2914 -0.3402
H 1.3839 1.9251 -1.1209
H 0.7028 2.1402 1.6843
H 2.1149 0.0328 0.2527
H 1.7755 0.0700 1.9758
H -0.6655 -0.0820 1.5204
H 0.5810 -2.2425 1.6475
H 0.9154 -2.1547 -0.0827
H -2.8066 -2.0066 -1.3636
H -1.0963 -1.9603 -1.8666
H 0.1459 -0.1614 -1.3963
H -1.0702 1.9387 -1.3594

Frequencies (harmonic, cm-1): 119, 140, 225, 291, 311, 334, 360, 394, 420, 470, 532, 578, 629, 727, 767, 804, 832, 849, 899, 947, 980, 1003, 1034, 1058, 1089, 1111, 1126, 1162, 1166, 1181, 1206, 1252, 1263, 1289, 1325, 1332, 1345, 1349, 1364, 1387, 1399, 1435, 1464, 1477, 1483, 1493, 1506, 1515, 2843, 2964, 3007, 3020, 3032, 3059, 3089, 3103, 3111, 3139, 3513, 3519
Zero-point energy: 5.196 eV
Entropy at 298.15 K (vibrations below 60 cm^-1 counted as 60): 378.6 J/(mol K)
Rotational constants (GHz): 2.410, 0.850, 0.664